Bond strengths (computed, gas phase, 298.15 K, some bonds left out, from a machine-learned potential, ±0.6 kcal/mol)

**CC(=O)NCC(=NO)c1ccc([N+](=O)[O-])cc1**

bond: radicals formed; bond dissociation enthalpy (kcal/mol)
N-O: CC(=O)NCC(=[N])c1ccc([N+](=O)[O-])cc1 + hydroxyl radical ([OH]); 64.0
C-N: CC(=O)NCC(=NO)c1cc[c]cc1 + O=[N+][O-]; 73.6
C-H: CC(=O)N[CH]C(=NO)c1ccc([N+](=O)[O-])cc1 + hydrogen atom ([H]); 82.0
C-N: CC([NH])=O + [CH2]C(=NO)c1ccc([N+](=O)[O-])cc1; 84.2
O-H: CC(=O)NCC(=N[O])c1ccc([N+](=O)[O-])cc1 + hydrogen atom ([H]); 84.4
C-C: [CH2]NC(C)=O + O=[N+]([O-])c1ccc([C]=NO)cc1; 89.7
C-C: methyl radical ([CH3]) + O=[C]NCC(=NO)c1ccc([N+](=O)[O-])cc1; 89.7
C-H: [CH2]C(=O)NCC(=NO)c1ccc([N+](=O)[O-])cc1 + hydrogen atom ([H]); 98.6
C-N: acetyl radical (C[C]=O) + [NH]CC(=NO)c1ccc([N+](=O)[O-])cc1; 98.8
N-H: CC(=O)[N]CC(=NO)c1ccc([N+](=O)[O-])cc1 + hydrogen atom ([H]); 109.3
C-C: CC(=O)NC[C]=NO + O=[N+]([O-])c1cc[c]cc1; 113.5
C-H: CC(=O)NCC(=NO)c1[c]cc([N+](=O)[O-])cc1 + hydrogen atom ([H]); 114.3
C-H: CC(=O)NCC(=NO)c1c[c]c([N+](=O)[O-])cc1 + hydrogen atom ([H]); 115.5

**C=CN1CCOC(N(C)C)C1**

C-N: C=CN1CCOC([N]C)C1 + methyl radical ([CH3]); 79.6
C-N: C=CN1C[CH]OCC1 + C[N]C; 81.6
C-H: C=CN1[CH]C(N(C)C)OCC1 + hydrogen atom ([H]); 90.7
C-H: C=CN1[CH]COC(N(C)C)C1 + hydrogen atom ([H]); 92.8
C-H: C=CN1CCO[C](N(C)C)C1 + hydrogen atom ([H]); 94.0
C-H: [CH2]N(C)C1CN(C=C)CCO1 + hydrogen atom ([H]); 94.0
C-N: vinyl radical ([CH]=C) + CN(C)C1C[N]CCO1; 96.3
C-H: C=CN1C[CH]OC(N(C)C)C1 + hydrogen atom ([H]); 96.7
C-H: C=[C]N1CCOC(N(C)C)C1 + hydrogen atom ([H]); 107.5
C-H: [CH]=CN1CCOC(N(C)C)C1 + hydrogen atom ([H]); 112.4

**CCCc1cccc([N+](=O)[O-])c1**

C-N: CCCc1c[c]ccc1 + O=[N+][O-]; 73.9
C-C: ethyl radical ([CH2]C) + [CH2]c1cccc([N+](=O)[O-])c1; 77.6
C-H: CC[CH]c1cccc([N+](=O)[O-])c1 + hydrogen atom ([H]); 88.4
C-C: methyl radical ([CH3]) + [CH2]Cc1cccc([N+](=O)[O-])c1; 90.2
C-H: C[CH]Cc1cccc([N+](=O)[O-])c1 + hydrogen atom ([H]); 99.2
C-H: [CH2]CCc1cccc([N+](=O)[O-])c1 + hydrogen atom ([H]); 101.7
C-C: [CH2]CC + O=[N+]([O-])c1c[c]ccc1; 104.1
C-H: CCCc1[c]ccc([N+](=O)[O-])c1 + hydrogen atom ([H]); 113.2
C-H: CCCc1c[c]cc([N+](=O)[O-])c1 + hydrogen atom ([H]); 113.3
C-H: CCCc1[c]c([N+](=O)[O-])ccc1 + hydrogen atom ([H]); 115.3
C-H: CCCc1cc[c]c([N+](=O)[O-])c1 + hydrogen atom ([H]); 115.8

**CC(=O)C(C)(C)CN(C)C**

C-C: C[C](C)C(C)=O + [CH2]N(C)C; 67.8
C-N: C[N]CC(C)(C)C(C)=O + methyl radical ([CH3]); 76.0
C-C: C[C](CN(C)C)C(C)=O + methyl radical ([CH3]); 77.1
C-C: acetyl radical (C[C]=O) + C[C](C)CN(C)C; 78.0
C-N: [CH2]C(C)(C)C(C)=O + C[N]C; 78.1
C-C: methyl radical ([CH3]) + CN(C)CC(C)(C)[C]=O; 82.6
C-H: CC(=O)C(C)(C)[CH]N(C)C + hydrogen atom ([H]); 91.2
C-H: [CH2]N(C)CC(C)(C)C(C)=O + hydrogen atom ([H]); 91.5
C-H: [CH2]C(=O)C(C)(C)CN(C)C + hydrogen atom ([H]); 95.9
C-H: [CH2]C(C)(CN(C)C)C(C)=O + hydrogen atom ([H]); 101.3

**CSC(c1ccns1)c1cc([N+](=O)[O-])ccc1C**

C-S: C[S] + Cc1ccc([N+](=O)[O-])cc1[CH]c1ccns1; 53.6
C-S: methyl radical ([CH3]) + Cc1ccc([N+](=O)[O-])cc1C([S])c1ccns1; 75.3
C-H: CS[C](c1ccns1)c1cc([N+](=O)[O-])ccc1C + hydrogen atom ([H]); 78.8
C-C: CS[CH]c1ccns1 + Cc1[c]cc([N+](=O)[O-])cc1; 84.9
C-H: [CH2]c1ccc([N+](=O)[O-])cc1C(SC)c1ccns1 + hydrogen atom ([H]); 90.0
C-C: CS[CH]c1cc([N+](=O)[O-])ccc1C + [c]1ccns1; 91.6
C-H: [CH2]SC(c1ccns1)c1cc([N+](=O)[O-])ccc1C + hydrogen atom ([H]); 94.9
C-C: CSC(c1[c]ccc([N+](=O)[O-])c1)c1ccns1 + methyl radical ([CH3]); 105.1
C-H: CSC(c1c[c]ns1)c1cc([N+](=O)[O-])ccc1C + hydrogen atom ([H]); 110.8
C-H: CSC(c1ccns1)c1cc([N+](=O)[O-])c[c]c1C + hydrogen atom ([H]); 113.3
C-H: CSC(c1ccns1)c1[c]c([N+](=O)[O-])ccc1C + hydrogen atom ([H]); 114.7
C-H: CSC(c1ccns1)c1cc([N+](=O)[O-])[c]cc1C + hydrogen atom ([H]); 115.7
C-H: CSC(c1[c]cns1)c1cc([N+](=O)[O-])ccc1C + hydrogen atom ([H]); 116.9

**CC#CC=NC(=O)Cc1ccc(OC)cc1**

C-C: CC#CC=N[C]=O + [CH2]c1ccc(OC)cc1; 53.8
C-O: CC#CC=NC(=O)Cc1ccc([O])cc1 + methyl radical ([CH3]); 64.0
C-N: CC#CC=[N] + COc1ccc(C[C]=O)cc1; 80.0
C-H: CC#CC=NC(=O)[CH]c1ccc(OC)cc1 + hydrogen atom ([H]); 83.2
C-H: [CH2]C#CC=NC(=O)Cc1ccc(OC)cc1 + hydrogen atom ([H]); 89.3
C-H: CC#C[C]=NC(=O)Cc1ccc(OC)cc1 + hydrogen atom ([H]); 95.9
C-H: [CH2]Oc1ccc(CC(=O)N=CC#CC)cc1 + hydrogen atom ([H]); 97.6
C-C: [CH2]C(=O)N=CC#CC + COc1cc[c]cc1; 101.0
C-O: CC#CC=NC(=O)Cc1cc[c]cc1 + methoxy radical (C[O]); 102.3
C-H: CC#CC=NC(=O)Cc1c[c]c(OC)cc1 + hydrogen atom ([H]); 112.6
C-H: CC#CC=NC(=O)Cc1[c]cc(OC)cc1 + hydrogen atom ([H]); 112.8
C-C: [C]#CC + [CH]=NC(=O)Cc1ccc(OC)cc1; 126.9
C-C: methyl radical ([CH3]) + [C]#CC=NC(=O)Cc1ccc(OC)cc1; 128.8

**O=C(CF)CCC(=O)c1cccs1**

C-C: [CH2]C(=O)CF + [CH2]C(=O)c1cccs1; 79.7
C-C: O=[C]CCC(=O)c1cccs1 + [CH2]F; 84.7
C-C: [CH2]CC(=O)CF + O=[C]c1cccs1; 85.8
C-C: O=[C]CF + [CH2]CC(=O)c1cccs1; 87.2
C-H: O=C([CH]F)CCC(=O)c1cccs1 + hydrogen atom ([H]); 91.3
C-H: O=C([CH]CC(=O)c1cccs1)CF + hydrogen atom ([H]); 92.9
C-H: O=C(CF)C[CH]C(=O)c1cccs1 + hydrogen atom ([H]); 94.9
C-F: [CH2]C(=O)CCC(=O)c1cccs1 + fluorine atom ([F]); 104.7
C-C: O=[C]CCC(=O)CF + [c]1cccs1; 105.7
C-H: O=C(CF)CCC(=O)c1[c]ccs1 + hydrogen atom ([H]); 115.3
C-H: O=C(CF)CCC(=O)c1c[c]cs1 + hydrogen atom ([H]); 115.7
C-H: O=C(CF)CCC(=O)c1cc[c]s1 + hydrogen atom ([H]); 117.4

**CC1CCCCC1Cc1ccccc1**

C-C: CC1[CH]CCCC1 + benzyl radical ([CH2]c1ccccc1); 76.4
C-C: methyl radical ([CH3]) + [CH]1CCCCC1Cc1ccccc1; 88.3
C-H: CC1CCCCC1[CH]c1ccccc1 + hydrogen atom ([H]); 90.4
C-H: C[C]1CCCCC1Cc1ccccc1 + hydrogen atom ([H]); 97.6
C-H: CC1CCCC[C]1Cc1ccccc1 + hydrogen atom ([H]); 97.8
C-H: CC1CC[CH]CC1Cc1ccccc1 + hydrogen atom ([H]); 99.0
C-H: CC1[CH]CCCC1Cc1ccccc1 + hydrogen atom ([H]); 99.0
C-H: CC1CCC[CH]C1Cc1ccccc1 + hydrogen atom ([H]); 99.1
C-H: CC1C[CH]CCC1Cc1ccccc1 + hydrogen atom ([H]); 99.9
C-H: [CH2]C1CCCCC1Cc1ccccc1 + hydrogen atom ([H]); 101.2
C-C: [CH2]C1CCCCC1C + phenyl radical ([c]1ccccc1); 102.9
C-H: CC1CCCCC1Cc1[c]cccc1 + hydrogen atom ([H]); 112.3
C-H: CC1CCCCC1Cc1c[c]ccc1 + hydrogen atom ([H]); 112.4
C-H: CC1CCCCC1Cc1cc[c]cc1 + hydrogen atom ([H]); 112.8